Tautomers, computed (isolated molecules, 298.15 K, ±1.4 to 4 kJ/mol):

tautomer A: tautomer B | ΔH (A to B) (kJ/mol) | ΔG (A to B) (kJ/mol) | B at equilibrium (%)
NC=CCC(F)F: N=CCCC(F)F | -6 | -6 | 93
CP(C)c1csnc1NC(=O)NC1CCNC2CCCCC2C1: CP(C)c1csnc1NC(O)=NC1CCNC2CCCCC2C1 | 78 | 76 | <1
CP(C)c1csnc1NC(=O)NC1CCNC2CCCCC2C1: CP(C)c1cs[nH]c1=NC(O)=NC1CCNC2CCCCC2C1 | 110 | 109 | <1
CP(C)c1csnc1NC(=O)NC1CCNC2CCCCC2C1: CP(C)c1cs[nH]c1=NC(=O)NC1CCNC2CCCCC2C1 | 41 | 40 | <1
CP(C)c1csnc1NC(=O)NC1CCNC2CCCCC2C1: CP(C)c1csnc1N=C(O)NC1CCNC2CCCCC2C1 | 26 | 26 | <1
CC(=O)Oc1ccc(C(C)=O)o1: C=C(O)c1ccc(OC(C)=O)o1 | 52 | 54 | <1
CC(=O)Oc1ccc(C(C)=O)o1: C=C(O)Oc1ccc(C(C)=O)o1 | 104 | 105 | <1
CC(=O)Oc1ccc(C(C)=O)o1: C=C(O)Oc1ccc(C(=C)O)o1 | 155 | 158 | <1
C#CC1CCCC(OC(C)=O)C1: C#CC1CCCC(OC(=C)O)C1 | 111 | 114 | <1
COCNC(=O)CS: COCN=C(O)CS | 56 | 57 | <1
COCNC(=O)CS: COCNC(O)=CS | 82 | 82 | <1
COCNC(=O)CS: COCNC(O)C=S | 123 | 123 | <1